Computed vibrations (gas phase, harmonic)

**CP(C)[C@H]1CC[C@H](C(=O)O)C1=O, C8H13O3P**

Harmonic vibrations (cm^-1): 29, 61, 86, 110, 141, 194, 205, 215, 221, 247, 275, 290, 312, 418, 432, 500, 571, 613, 670, 690, 723, 732, 756, 784, 831, 839, 880, 887, 924, 938, 961, 971, 1001, 1030, 1104, 1116, 1169, 1184, 1215, 1236, 1271, 1294, 1306, 1318, 1332, 1346, 1361, 1440, 1466, 1468, 1476, 1484, 1500, 1511, 1759, 1838, 3008, 3012, 3026, 3028, 3033, 3068, 3114, 3114, 3118, 3130, 3139, 3145, 3542
Zero-point energy: 534 kJ/mol
Entropy at 298.15 K (vibrations below 60 cm^-1 counted as 60): 472.2 J/(mol K)
Rotational constants (GHz): 1.761, 0.472, 0.389

**CP(C)[C@H]1CC[C@@H](C(=O)O)C1=O, C8H13O3P**

Harmonic vibrations (cm^-1): 55, 58, 86, 145, 168, 194, 221, 229, 246, 260, 270, 322, 331, 427, 445, 529, 606, 616, 644, 662, 697, 724, 740, 776, 825, 844, 876, 896, 912, 943, 959, 972, 1008, 1054, 1084, 1141, 1175, 1192, 1207, 1237, 1249, 1280, 1310, 1321, 1336, 1344, 1358, 1435, 1465, 1472, 1481, 1487, 1503, 1517, 1742, 1838, 3024, 3030, 3032, 3048, 3087, 3091, 3112, 3114, 3124, 3127, 3135, 3142, 3546
Zero-point energy: 535 kJ/mol
Entropy at 298.15 K (vibrations below 60 cm^-1 counted as 60): 463.5 J/(mol K)
Rotational constants (GHz): 1.230, 0.652, 0.593

**C=CCCc1cccc(CCO)c1, C12H16O**

Harmonic vibrations (cm^-1): 23, 36, 52, 87, 96, 138, 166, 231, 246, 312, 345, 359, 401, 434, 438, 476, 525, 550, 630, 676, 722, 728, 800, 836, 863, 879, 915, 920, 936, 938, 970, 995, 1003, 1017, 1025, 1034, 1063, 1094, 1113, 1137, 1179, 1186, 1194, 1204, 1227, 1264, 1271, 1320, 1330, 1344, 1353, 1365, 1373, 1386, 1425, 1460, 1478, 1485, 1488, 1497, 1515, 1525, 1635, 1656, 1693, 3010, 3025, 3040, 3043, 3078, 3092, 3098, 3107, 3140, 3153, 3154, 3168, 3178, 3198, 3233, 3808
Zero-point energy: 661 kJ/mol
Entropy at 298.15 K (vibrations below 60 cm^-1 counted as 60): 480.2 J/(mol K)
Rotational constants (GHz): 1.355, 0.415, 0.360

**C=C[C@H]1CCC[C@H](C2CC2)O1, C10H16O**

Harmonic vibrations (cm^-1): 67, 79, 113, 161, 170, 220, 288, 330, 360, 419, 433, 457, 503, 531, 584, 721, 775, 820, 832, 854, 886, 893, 909, 940, 947, 960, 979, 1009, 1032, 1050, 1061, 1073, 1075, 1093, 1120, 1134, 1154, 1183, 1201, 1221, 1228, 1251, 1288, 1310, 1316, 1354, 1363, 1371, 1378, 1393, 1398, 1453, 1455, 1474, 1481, 1493, 1505, 1522, 1690, 2958, 3029, 3039, 3042, 3051, 3082, 3088, 3095, 3142, 3143, 3148, 3154, 3165, 3228, 3237, 3242
Zero-point energy: 635 kJ/mol
Entropy at 298.15 K (vibrations below 60 cm^-1 counted as 60): 421.4 J/(mol K)
Rotational constants (GHz): 1.874, 0.757, 0.655

**C=C[C@H]1CCC[C@@H](C2CC2)O1, C10H16O**

Harmonic vibrations (cm^-1): 62, 89, 115, 128, 174, 226, 260, 308, 359, 413, 438, 449, 488, 540, 598, 666, 778, 832, 846, 849, 886, 915, 926, 941, 948, 965, 1004, 1014, 1031, 1038, 1052, 1073, 1076, 1124, 1134, 1142, 1164, 1180, 1201, 1219, 1225, 1248, 1288, 1308, 1318, 1333, 1341, 1376, 1383, 1391, 1402, 1447, 1461, 1475, 1477, 1486, 1501, 1522, 1696, 2932, 2941, 3021, 3033, 3036, 3081, 3086, 3091, 3142, 3149, 3150, 3164, 3166, 3229, 3243, 3255
Zero-point energy: 634 kJ/mol
Entropy at 298.15 K (vibrations below 60 cm^-1 counted as 60): 424.6 J/(mol K)
Rotational constants (GHz): 1.669, 0.796, 0.574

**CO[C@]12CNCN[C@H]1CCN2, C7H15N3O**

Harmonic vibrations (cm^-1): 76, 99, 146, 191, 205, 242, 302, 337, 380, 404, 444, 460, 549, 619, 631, 711, 744, 805, 827, 846, 898, 914, 938, 951, 996, 1026, 1046, 1074, 1087, 1109, 1135, 1164, 1175, 1184, 1194, 1204, 1224, 1251, 1261, 1275, 1292, 1321, 1329, 1345, 1381, 1382, 1432, 1459, 1466, 1479, 1488, 1493, 1500, 1511, 1520, 1524, 1526, 2860, 2967, 3004, 3017, 3059, 3071, 3091, 3096, 3097, 3103, 3128, 3140, 3535, 3538, 3546
Zero-point energy: 615 kJ/mol
Entropy at 298.15 K (vibrations below 60 cm^-1 counted as 60): 407.4 J/(mol K)
Rotational constants (GHz): 1.588, 1.174, 0.860